Bond lengths and angles of C=C[C@@H]1OCC[C@@H]([Si](C)(C)C)[C@@]1(F)[N+](=O)[O-], calculated (gas phase, atoms numbered as in the SMILES, hydrogens last):

bond	length (Å)
C1=C2	1.330
C2-C3	1.494
C3-O4	1.412
O4-C5	1.420
C5-C6	1.516
C6-C7	1.541
C7-Si8	1.919
Si8-C9	1.867
Si8-C10	1.866
Si8-C11	1.871
C7-C12	1.519
C12-F13	1.363
C12-N14	1.521
N14=O15	1.212
N14-O16	1.225
C12-C3	1.541

angle	value (degrees)
C1-C2-C3	123.1
C2-C3-O4	107.5
C2-C3-C12	111.7
O4-C3-C12	108.4
C3-O4-C5	112.6
O4-C5-C6	110.8
C5-C6-C7	111.0
C6-C7-Si8	114.1
C6-C7-C12	106.2
Si8-C7-C12	120.3
C7-Si8-C9	115.9
C7-Si8-C10	108.5
C7-Si8-C11	105.0
C9-Si8-C10	110.8